## Bonds broken and formed, calculated (isolated molecules, 298.15 K, bond dissociation enthalpies in kJ/mol, ±2 kJ/mol)

NC(=O)c1nccc(Cl)n1 + chloromethane, CCl -> Cc1cnc(C(N)=O)nc1Cl + hydrogen chloride, Cl: ΔH -49.8 kJ/mol
  broken: C-H in NC(=O)c1nccc(Cl)n1 486.2, C-Cl in chloromethane, CCl 349.7
  formed: C-C in Cc1cnc(C(N)=O)nc1Cl 454.6, H-Cl in hydrogen chloride, Cl 431.1